Bonds broken and formed (computed, isolated molecules, 298.15 K, bond dissociation enthalpies in kJ/mol, ±2 kJ/mol)

BrCBCc1ccccc1 + F → FCBCBr + c1ccccc1
Broken: C-C in BrCBCc1ccccc1 407, F-H in F 570
Formed: C-F in FCBCBr 432, C-H in c1ccccc1 471
ΔH = 977 - 903 = 74 kJ/mol